Reaction thermochemistry (computed, isolated molecules, 298.15 K, machine-learned potential, ±3 kJ/mol)

{"reaction": "O=C(O)CN=C=S + methane (C) = CCN=C=S + formic acid (O=CO)", "type": "exchange of groups with methane", "heat_of_reaction_kj_per_mol": 22, "gibbs_energy_of_reaction_kj_per_mol": 13}
{"reaction": "C=COC(=O)CC(F)F + water (O) = vinyl alcohol (C=CO) + O=C(O)CC(F)F", "type": "hydrolysis of the C(=O)-O bond", "heat_of_reaction_kj_per_mol": -1, "gibbs_energy_of_reaction_kj_per_mol": -5}
{"reaction": "N#CN1CCC(CN)C1 + methane (C) = CC1CCN(C#N)C1 + methylamine (CN)", "type": "exchange of groups with methane", "heat_of_reaction_kj_per_mol": 19, "gibbs_energy_of_reaction_kj_per_mol": 11}